Acidities (computed, isolated molecules, 298.15 K, from a machine-learned potential, ±0.02 eV)

**CC#Cc1cc(-c2ccc(F)cc2)n[nH]1**

| ion formed | atom | deprotonation enthalpy (eV) |
| --- | --- | --- |
| CC#Cc1cc(-c2ccc(F)cc2)n[n-]1 | N | 14.800 |

**CC#Cc1cc(C(=O)OC)n[nH]1**

| ion formed | atom | deprotonation enthalpy (eV) |
| --- | --- | --- |
| CC#Cc1cc(C(=O)OC)n[n-]1 | N | 14.713 |

**CC#Cc1cc(C2CCC2)[nH]n1**

| ion formed | atom | deprotonation enthalpy (eV) |
| --- | --- | --- |
| CC#Cc1cc(C2CCC2)[n-]n1 | N | 15.050 |

**CC#Cc1cc(CC)n[nH]1**

| ion formed | atom | deprotonation enthalpy (eV) |
| --- | --- | --- |
| CC#Cc1cc(CC)n[n-]1 | N | 15.175 |

**CC#Cc1cc(Cl)[nH]n1**

| ion formed | atom | deprotonation enthalpy (eV) |
| --- | --- | --- |
| CC#Cc1cc(Cl)[n-]n1 | N | 14.673 |

**CC#Cc1ccn[nH]1**

| ion formed | atom | deprotonation enthalpy (eV) |
| --- | --- | --- |
| CC#Cc1ccn[n-]1 | N | 15.158 |